**Computed reaction energies (gas phase, 298.15 K, machine-learned potential, ±3 kJ/mol)**

reaction: ΔH (kJ/mol)
O=C1OC(O)CC1[N+](=O)[O-] -> O=C1OC=CC1[N+](=O)[O-] + water (O): 84
O=C1OC(O)CC1[N+](=O)[O-] + chlorine (ClCl) -> O=C1OC(O)(Cl)CC1[N+](=O)[O-] + hydrogen chloride (Cl): -123
O=C1OC(O)CC1[N+](=O)[O-] -> O=C1CC([N+](=O)[O-])C(=O)O1 + hydrogen ([H][H]): 54
O=C1OC(O)CC1[N+](=O)[O-] + 3 hydrogen ([H][H]) -> NC1CC(O)OC1=O + 2 water (O): -459
O=C1OC(O)CC1[N+](=O)[O-] + chlorine (ClCl) -> O=C1OC(O)C(Cl)C1[N+](=O)[O-] + hydrogen chloride (Cl): -104
O=C1OC(S)CC1Br -> O=C1C=CC(S)O1 + hydrogen bromide (Br): 44
O=C1OC(S)CC1Br + hydrogen chloride (Cl) -> O=C1OC(S)CC1Cl + hydrogen bromide (Br): 11
O=C1OC(S)CC1Br + ammonia (N) -> NC1CC(S)OC1=O + hydrogen bromide (Br): 1
O=C1OC(S)CC1Br + chlorine (ClCl) -> O=C1OC(S)C(Cl)C1Br + hydrogen chloride (Cl): -111
O=C1OC(S)CC1Br + chlorine (ClCl) -> O=C1OC(S)(Cl)CC1Br + hydrogen chloride (Cl): -114
O=C1OC(S)CC1C1CC1 + chlorine (ClCl) -> O=C1OC(S)CC1C1(Cl)CC1 + hydrogen chloride (Cl): -121
O=C1OC(S)CC1C1CC1 + hydrogen ([H][H]) -> CC(C)C1CC(S)OC1=O: -160
O=C1OC(S)CC1C1CC1 + hydrogen ([H][H]) -> CCCC1CC(S)OC1=O: -152
O=C1OC(S)CC1C1CC1 + chlorine (ClCl) -> O=C1OC(S)C(Cl)C1C1CC1 + hydrogen chloride (Cl): -116
O=C1OC(S)CC1Cl + water (O) -> O=C1OC(S)CC1O + hydrogen chloride (Cl): 5
O=C1OC(S)CC1Cl + chlorine (ClCl) -> O=C1OC(S)CC1(Cl)Cl + hydrogen chloride (Cl): -103
O=C1OC(S)CC1Cl -> O=C1C=CC(S)O1 + hydrogen chloride (Cl): 33
O=C1OC(S)CC1Cl + chlorine (ClCl) -> O=C1OC(S)(Cl)CC1Cl + hydrogen chloride (Cl): -115
O=C1OC(S)CC1O + chlorine (ClCl) -> O=C1OC(S)C(Cl)C1O + hydrogen chloride (Cl): -108
O=C1OC(S)CC1O -> O=C1CC(S)OC1=O + hydrogen ([H][H]): 99
O=C1OC(S)CC1O -> O=C1C=CC(S)O1 + water (O): 28
O=C1OC(S)CC1O + chlorine (ClCl) -> O=C1OC(S)CC1(O)Cl + hydrogen chloride (Cl): -133
O=C1OC(S)CC1[N+](=O)[O-] + chlorine (ClCl) -> O=C1OC(S)CC1(Cl)[N+](=O)[O-] + hydrogen chloride (Cl): -94
O=C1OC(S)CC1[N+](=O)[O-] + 3 hydrogen ([H][H]) -> NC1CC(S)OC1=O + 2 water (O): -462
O=C1OC(S)CC1[N+](=O)[O-] + chlorine (ClCl) -> O=C1OC(S)C(Cl)C1[N+](=O)[O-] + hydrogen chloride (Cl): -103
O=C1OC(S)CC1c1ccccc1 + chlorine (ClCl) -> O=C1OC(S)CC1c1cccc(Cl)c1 + hydrogen chloride (Cl): -122
O=C1OC(S)CC1c1ccccc1 + chlorine (ClCl) -> O=C1OC(S)CC1c1ccc(Cl)cc1 + hydrogen chloride (Cl): -119
O=C1OC(S)CC1c1ccccc1 + chlorine (ClCl) -> O=C1OC(S)(Cl)CC1c1ccccc1 + hydrogen chloride (Cl): -120
O=C1OC(S)CC1c1ccccc1 + nitric acid (O[N+](=O)[O-]) -> O=C1OC(S)CC1c1ccccc1[N+](=O)[O-] + water (O): -117
O=C1OC(S)CC1c1ccccc1 + chlorine (ClCl) -> O=C1OC(S)C(Cl)C1c1ccccc1 + hydrogen chloride (Cl): -113
O=C1OC(S)CC1c1ccccc1 + nitric acid (O[N+](=O)[O-]) -> O=C1OC(S)CC1c1cccc([N+](=O)[O-])c1 + water (O): -126
O=C1OC([N+](=O)[O-])CC1Br + 3 hydrogen ([H][H]) -> NC1CC(Br)C(=O)O1 + 2 water (O): -478
O=C1OC([N+](=O)[O-])CC1Br -> O=C1C=CC([N+](=O)[O-])O1 + hydrogen bromide (Br): 51
O=C1OC([N+](=O)[O-])CC1Br + chlorine (ClCl) -> O=C1OC([N+](=O)[O-])C(Cl)C1Br + hydrogen chloride (Cl): -101
O=C1OC([N+](=O)[O-])CC1Br + chlorine (ClCl) -> O=C1OC([N+](=O)[O-])CC1(Cl)Br + hydrogen chloride (Cl): -92
O=C1OC([N+](=O)[O-])CC1Br + hydrogen chloride (Cl) -> O=C1OC([N+](=O)[O-])CC1Cl + hydrogen bromide (Br): 9
O=C1OC([N+](=O)[O-])CC1Br + ammonia (N) -> NC1CC([N+](=O)[O-])OC1=O + hydrogen bromide (Br): -4